Calculated enthalpies of homolysis (gas phase, 298.15 K, machine-learned potential, ±2 kJ/mol)

CC(=O)COC(=O)CC(N)=O

bond  radicals formed                 enthalpy of homolysis (kJ/mol)
C-C   [CH3] + NC(=O)CC(=O)OC[C]=O     365
C-C   C[C]=O + [CH2]OC(=O)CC(N)=O     349
C-O   [CH2]C(C)=O + NC(=O)CC([O])=O   358
C-O   CC(=O)C[O] + NC(=O)C[C]=O       425
C-C   CC(=O)CO[C]=O + [CH2]C(N)=O     392
C-C   [CH2]C(=O)OCC(C)=O + N[C]=O     358
C-N   CC(=O)COC(=O)C[C]=O + [NH2]     431
C-H   [CH2]C(=O)COC(=O)CC(N)=O + [H]  405
C-H   CC(=O)[CH]OC(=O)CC(N)=O + [H]   386
C-H   CC(=O)COC(=O)[CH]C(N)=O + [H]   395
N-H   CC(=O)COC(=O)CC([NH])=O + [H]   484

CC(=O)COC(=O)CC1CC1

bond  radicals formed                enthalpy of homolysis (kJ/mol)
C-C   [CH3] + O=[C]COC(=O)CC1CC1     358
C-C   C[C]=O + [CH2]OC(=O)CC1CC1     342
C-O   [CH2]C(C)=O + [O]C(=O)CC1CC1   343
C-O   CC(=O)C[O] + O=[C]CC1CC1       415
C-C   CC(=O)CO[C]=O + [CH2]C1CC1     386
C-C   [CH2]C(=O)OCC(C)=O + [CH]1CC1  398
C-H   [CH2]C(=O)COC(=O)CC1CC1 + [H]  405
C-H   CC(=O)[CH]OC(=O)CC1CC1 + [H]   380
C-H   CC(=O)COC(=O)[CH]C1CC1 + [H]   378
C-H   CC(=O)COC(=O)C[C]1CC1 + [H]    449
C-H   CC(=O)COC(=O)CC1[CH]C1 + [H]   456

CC(=O)COC(=O)CCN

bond  radicals formed              enthalpy of homolysis (kJ/mol)
C-C   [CH3] + NCCC(=O)OC[C]=O      361
C-C   C[C]=O + [CH2]OC(=O)CCN      343
C-O   [CH2]C(C)=O + NCCC([O])=O    348
C-O   CC(=O)C[O] + NCC[C]=O        419
C-C   CC(=O)CO[C]=O + [CH2]CN      407
C-C   [CH2]C(=O)OCC(C)=O + [CH2]N  338
C-N   [CH2]CC(=O)OCC(C)=O + [NH2]  365
C-H   [CH2]C(=O)COC(=O)CCN + [H]   405
C-H   CC(=O)[CH]OC(=O)CCN + [H]    385
C-H   CC(=O)COC(=O)[CH]CN + [H]    404
C-H   CC(=O)COC(=O)C[CH]N + [H]    388
N-H   CC(=O)COC(=O)CC[NH] + [H]    423

CC(=O)COC(=O)CCl

bond  radicals formed             enthalpy of homolysis (kJ/mol)
C-C   [CH3] + O=[C]COC(=O)CCl     361
C-C   C[C]=O + [CH2]OC(=O)CCl     344
C-O   [CH2]C(C)=O + [O]C(=O)CCl   347
C-O   CC(=O)C[O] + O=[C]CCl       409
C-C   CC(=O)CO[C]=O + [CH2]Cl     374
C-Cl  [CH2]C(=O)OCC(C)=O + [Cl]   320
C-H   [CH2]C(=O)COC(=O)CCl + [H]  405
C-H   CC(=O)[CH]OC(=O)CCl + [H]   384
C-H   CC(=O)COC(=O)[CH]Cl + [H]   385